## Calculated geometry (isolated molecules, Å, at the energy minimum)

26
C10H12N2O2
O -1.28 -0.33 1.25
C -0.21 0.05 0.50
C 2.05 2.94 -0.11
C -0.56 -1.95 -0.06
H -1.17 -3.30 -1.61
H 0.37 3.98 -1.08
C -2.49 -2.65 1.16
N 1.36 1.69 -0.14
H 2.28 2.93 -2.30
H -2.63 -2.84 2.23
C -1.47 -1.61 0.86
C 0.31 1.43 0.68
H 0.11 -3.95 -0.60
H 1.72 0.93 -0.69
H -3.46 -2.38 0.74
H -1.33 -4.47 1.17
H 2.67 3.10 0.76
C 1.36 4.14 -0.68
N 0.27 -0.87 -0.30
O -0.17 2.21 1.47
C -0.78 -3.33 -0.59
H 3.46 4.02 -1.43
H -2.59 -4.48 -0.05
C 2.51 3.50 -1.41
C -1.84 -3.86 0.43
H 1.52 5.09 -0.20

Structure: O=C(NC1CC1)c1nc2c(o1)CCC2